**Conformers (calculated, isolated molecules, atoms numbered as in the SMILES, hydrogens last, machine-learned potential, ±0.004 eV)**

NS(=O)(=O)[C@@H]1C[C@H](C(=O)O)C[C@H]1CBr

| conformer | shape | energy above the lowest (eV) |
| --- | --- | --- |
| 1 | H15-N1-S2-O3 10°; N1-S2-C5-C6 -68°; C6-C7-C8-O9 -122°; C7-C8-O10-H21 -178°; C11-C12-C13-Br14 62° | 0.000 |
| 2 | H15-N1-S2-O3 155°; N1-S2-C5-C6 62°; C6-C7-C8-O9 30°; C7-C8-O10-H21 -176°; C11-C12-C13-Br14 61° | 0.027 |
| 3 | H15-N1-S2-O3 2°; N1-S2-C5-C6 -63°; C6-C7-C8-O9 -18°; C7-C8-O10-H21 177°; C11-C12-C13-Br14 57° | 0.029 |
| 4 | H15-N1-S2-O3 -121°; N1-S2-C5-C6 60°; C6-C7-C8-O9 -17°; C7-C8-O10-H21 178°; C11-C12-C13-Br14 56° | 0.036 |
| 5 | H15-N1-S2-O3 -8°; N1-S2-C5-C6 56°; C6-C7-C8-O9 -118°; C7-C8-O10-H21 179°; C11-C12-C13-Br14 -63° | 0.051 |

FC(F)(F)OCn1ncnn1

| conformer | shape | energy above the lowest (eV) |
| --- | --- | --- |
| 1 | F1-C2-O5-C6 50°; C2-O5-C6-N7 73°; O5-C6-N7-N8 71° | 0.000 |
| 2 | F1-C2-O5-C6 62°; C2-O5-C6-N7 -177°; O5-C6-N7-N8 83° | 0.032 |

O=C(CO)OO[N+](=O)[O-]

| conformer | shape | energy above the lowest (eV) |
| --- | --- | --- |
| 1 | O1-C2-C3-O4 13°; C2-C3-O4-H12 -22°; O1-C2-O5-O6 -1°; C2-O5-O6-N7 81°; O5-O6-N7-O8 178°; hydrogen bond O4-H···O1 2.21 Å | 0.000 |
| 2 | O1-C2-C3-O4 163°; C2-C3-O4-H12 63°; O1-C2-O5-O6 -2°; C2-O5-O6-N7 80°; O5-O6-N7-O8 -1° | 0.094 |
| 3 | O1-C2-C3-O4 -167°; C2-C3-O4-H12 -62°; O1-C2-O5-O6 -6°; C2-O5-O6-N7 82°; O5-O6-N7-O8 179° | 0.109 |
| 4 | O1-C2-C3-O4 2°; C2-C3-O4-H12 -6°; O1-C2-O5-O6 -179°; C2-O5-O6-N7 -96°; O5-O6-N7-O8 9°; hydrogen bond O4-H···O1 2.10 Å | 0.122 |
| 5 | O1-C2-C3-O4 -163°; C2-C3-O4-H12 -174°; O1-C2-O5-O6 4°; C2-O5-O6-N7 -81°; O5-O6-N7-O8 1° | 0.163 |

C[C@@H](C/N=N/C1C[C@H]2CCCCC[C@@H]2C1)n1cncn1

| conformer | shape | energy above the lowest (eV) |
| --- | --- | --- |
| 1 | C1-C2-C3-N4 62°; C2-C3-N4-N5 116°; N4-N5-C6-C7 -135°; C1-C2-N16-C17 -23° | 0.000 |
| 2 | C1-C2-C3-N4 63°; C2-C3-N4-N5 118°; N4-N5-C6-C7 -132°; C1-C2-N16-C17 -24° | 0.003 |
| 3 | C1-C2-C3-N4 -173°; C2-C3-N4-N5 20°; N4-N5-C6-C7 -114°; C1-C2-N16-C17 120° | 0.021 |
| 4 | C1-C2-C3-N4 -63°; C2-C3-N4-N5 -118°; N4-N5-C6-C7 -125°; C1-C2-N16-C17 118° | 0.069 |
| 5 | C1-C2-C3-N4 -179°; C2-C3-N4-N5 71°; N4-N5-C6-C7 -135°; C1-C2-N16-C17 120° | 0.071 |

CS[C@@H](CCC#N)N=O

| conformer | shape | energy above the lowest (eV) |
| --- | --- | --- |
| 1 | C1-S2-C3-C4 167°; S2-C3-C4-C5 -66°; C3-C4-C5-C6 -57°; S2-C3-N8-O9 100° | 0.000 |
| 2 | C1-S2-C3-C4 170°; S2-C3-C4-C5 179°; C3-C4-C5-C6 63°; S2-C3-N8-O9 99° | 0.002 |
| 3 | C1-S2-C3-C4 172°; S2-C3-C4-C5 179°; C3-C4-C5-C6 179°; S2-C3-N8-O9 100° | 0.030 |
| 4 | C1-S2-C3-C4 170°; S2-C3-C4-C5 -69°; C3-C4-C5-C6 -177°; S2-C3-N8-O9 101° | 0.040 |
| 5 | C1-S2-C3-C4 -56°; S2-C3-C4-C5 -60°; C3-C4-C5-C6 87°; S2-C3-N8-O9 -103° | 0.085 |

CC[C@@H](N)O[C@@H](Cl)[C@@](C)(OC)c1c(C)ccnc1NC(C)=O

| conformer | shape | energy above the lowest (eV) |
| --- | --- | --- |
| 1 | C1-C2-C3-N4 -52°; C2-C3-N4-H29 -179°; C2-C3-O5-C6 86°; C3-O5-C6-Cl7 79°; O5-C6-C8-C9 -173°; hydrogen bond N19-H···O5 2.13 Å | 0.000 |
| 2 | C1-C2-C3-N4 -49°; C2-C3-N4-H29 -175°; C2-C3-O5-C6 80°; C3-O5-C6-Cl7 78°; O5-C6-C8-C9 60° | 0.061 |
| 3 | C1-C2-C3-N4 -60°; C2-C3-N4-H29 -174°; C2-C3-O5-C6 120°; C3-O5-C6-Cl7 66°; O5-C6-C8-C9 59°; hydrogen bond N19-H···O10 1.84 Å | 0.134 |
| 4 | C1-C2-C3-N4 64°; C2-C3-N4-H29 59°; C2-C3-O5-C6 143°; C3-O5-C6-Cl7 72°; O5-C6-C8-C9 168° | 0.134 |
| 5 | C1-C2-C3-N4 67°; C2-C3-N4-H29 -75°; C2-C3-O5-C6 -29°; C3-O5-C6-Cl7 137°; O5-C6-C8-C9 -44°; hydrogen bond N19-H···O10 1.83 Å | 0.179 |